## Computed bond strengths (gas phase, 298.15 K, from a machine-learned potential, ±0.02 eV)

### O=[N+]([O-])C1C=COC=C1

bond: radicals formed | bond dissociation enthalpy (eV)
C-N: O=[N+][O-] + [CH]1C=COC=C1 | 1.591
C-H: O=[N+]([O-])[C]1C=COC=C1 + hydrogen atom, [H] | 3.067
C-H: O=[N+]([O-])C1C=[C]OC=C1 + hydrogen atom, [H] | 4.964
C-H: O=[N+]([O-])C1[C]=COC=C1 + hydrogen atom, [H] | 4.984

### OCC1C=COC=C1

C-C: [CH2]O + [CH]1C=COC=C1 | 2.681
C-H: OC[C]1C=COC=C1 + hydrogen atom, [H] | 3.244
C-H: O[CH]C1C=COC=C1 + hydrogen atom, [H] | 4.105
C-O: hydroxyl radical, [OH] + [CH2]C1C=COC=C1 | 4.148
O-H: [O]CC1C=COC=C1 + hydrogen atom, [H] | 4.574
C-H: OCC1[C]=COC=C1 + hydrogen atom, [H] | 4.919
C-H: OCC1C=[C]OC=C1 + hydrogen atom, [H] | 4.944

### SC1C=COC=C1

C-S: sulfanyl radical, [SH] + [CH]1C=COC=C1 | 2.201
C-H: S[C]1C=COC=C1 + hydrogen atom, [H] | 3.260
S-H: [S]C1C=COC=C1 + hydrogen atom, [H] | 3.833
C-H: SC1C=[C]OC=C1 + hydrogen atom, [H] | 4.938
C-H: SC1[C]=COC=C1 + hydrogen atom, [H] | 4.969

### [SiH3]C1C=COC=C1

C-Si: [SiH3] + [CH]1C=COC=C1 | 2.543
C-H: [SiH3][C]1C=COC=C1 + hydrogen atom, [H] | 3.084
Si-H: [SiH2]C1C=COC=C1 + hydrogen atom, [H] | 3.980
C-H: [SiH3]C1[C]=COC=C1 + hydrogen atom, [H] | 4.902
C-H: [SiH3]C1C=[C]OC=C1 + hydrogen atom, [H] | 4.915

### BrC1C=CCCC1

C-Br: bromine atom, [Br] + [CH]1C=CCCC1 | 2.466
C-H: BrC1C=C[CH]CC1 + hydrogen atom, [H] | 3.599
C-H: Br[C]1C=CCCC1 + hydrogen atom, [H] | 3.671
C-H: BrC1[CH]CCC=C1 + hydrogen atom, [H] | 4.155
C-H: BrC1C=CC[CH]C1 + hydrogen atom, [H] | 4.312
C-H: BrC1C=[C]CCC1 + hydrogen atom, [H] | 4.749
C-H: BrC1[C]=CCCC1 + hydrogen atom, [H] | 4.821

### BrC1CC=CCC1

C-Br: bromine atom, [Br] + [CH]1CC=CCC1 | 3.112
C-H: BrC1[CH]C=CCC1 + hydrogen atom, [H] | 3.599
C-H: BrC1C[CH]C=CC1 + hydrogen atom, [H] | 3.649
C-H: BrC1[CH]CC=CC1 + hydrogen atom, [H] | 4.174
C-H: Br[C]1CC=CCC1 + hydrogen atom, [H] | 4.228
C-H: BrC1C[C]=CCC1 + hydrogen atom, [H] | 4.757
C-H: BrC1CC=[C]CC1 + hydrogen atom, [H] | 4.769

### C#CC1C=CCCC1

C-H: C#C[C]1C=CCCC1 + hydrogen atom, [H] | 3.276
C-H: C#CC1C=C[CH]CC1 + hydrogen atom, [H] | 3.643
C-H: C#CC1C=CC[CH]C1 + hydrogen atom, [H] | 4.285
C-H: C#CC1[CH]CCC=C1 + hydrogen atom, [H] | 4.351
C-C: [C]#C + [CH]1C=CCCC1 | 4.691
C-H: C#CC1C=[C]CCC1 + hydrogen atom, [H] | 4.739
C-H: C#CC1[C]=CCCC1 + hydrogen atom, [H] | 4.795
C-H: [C]#CC1C=CCCC1 + hydrogen atom, [H] | 5.769

### C#CC1C=CCCC1CC(C)=O

C-H: C#C[C]1C=CCCC1CC(C)=O + hydrogen atom, [H] | 3.327
C-H: C#CC1C=C[CH]CC1CC(C)=O + hydrogen atom, [H] | 3.663
C-C: C#CC1C=CCCC1[CH2] + acetyl radical, C[C]=O | 3.665
C-C: C#CC1C=CCCC1C[C]=O + methyl radical, [CH3] | 3.679
C-C: C#CC1[CH]CCC=C1 + [CH2]C(C)=O | 3.715
C-H: C#CC1C=CCCC1[CH]C(C)=O + hydrogen atom, [H] | 4.026
C-H: C#CC1C=CCCC1CC([CH2])=O + hydrogen atom, [H] | 4.203
C-H: C#CC1C=CCC[C]1CC(C)=O + hydrogen atom, [H] | 4.260
C-H: C#CC1C=CC[CH]C1CC(C)=O + hydrogen atom, [H] | 4.307
C-H: C#CC1C=[C]CCC1CC(C)=O + hydrogen atom, [H] | 4.745
C-C: [C]#C + CC(=O)CC1[CH]C=CCC1 | 4.749
C-H: C#CC1[C]=CCCC1CC(C)=O + hydrogen atom, [H] | 4.790
C-H: [C]#CC1C=CCCC1CC(C)=O + hydrogen atom, [H] | 5.733